## Reaction enthalpies from bond strengths (computed, gas phase, 298.15 K, bond dissociation enthalpies in kJ/mol, machine-learned potential, ±1.9 kJ/mol)

COCC=NN + hydrogen peroxide, OO -> COCO + NN=CO
Broken: C-C in COCC=NN 372.5, O-O in hydrogen peroxide, OO 209.5
Formed: C-O in COCO 408.7, C-O in NN=CO 451.3
ΔH = 582.0 - 860.0 = -278.0 kJ/mol